**Conformers (computed, gas phase, atoms numbered as in the SMILES, hydrogens last, from a machine-learned potential, ±0.4 kJ/mol)**

O=C(O)N(F)CCl:

| conformer | shape | energy above the lowest (kJ/mol) |
| --- | --- | --- |
| 1 | O1-C2-O3-H8 0°; O1-C2-N4-F5 -165°; C2-N4-C6-Cl7 -66° | 0.00 |
| 2 | O1-C2-O3-H8 1°; O1-C2-N4-F5 -15°; C2-N4-C6-Cl7 59° | 3.68 |
| 3 | O1-C2-O3-H8 1°; O1-C2-N4-F5 164°; C2-N4-C6-Cl7 -149° | 11.29 |
| 4 | O1-C2-O3-H8 179°; O1-C2-N4-F5 -162°; C2-N4-C6-Cl7 158° | 13.60 |
| 5 | O1-C2-O3-H8 2°; O1-C2-N4-F5 15°; C2-N4-C6-Cl7 155° | 16.72 |

CC(=O)NC[C@H](C)CCl:

| conformer | shape | energy above the lowest (kJ/mol) |
| --- | --- | --- |
| 1 | C1-C2-N4-C5 178°; C2-N4-C5-C6 78°; N4-C5-C6-C7 178°; C5-C6-C8-Cl9 58° | 0.00 |
| 2 | C1-C2-N4-C5 -174°; C2-N4-C5-C6 -100°; N4-C5-C6-C7 69°; C5-C6-C8-Cl9 -54° | 2.04 |
| 3 | C1-C2-N4-C5 180°; C2-N4-C5-C6 -77°; N4-C5-C6-C7 -65°; C5-C6-C8-Cl9 63° | 4.22 |
| 4 | C1-C2-N4-C5 179°; C2-N4-C5-C6 95°; N4-C5-C6-C7 60°; C5-C6-C8-Cl9 -172° | 5.33 |
| 5 | C1-C2-N4-C5 -175°; C2-N4-C5-C6 82°; N4-C5-C6-C7 -155°; C5-C6-C8-Cl9 -59° | 6.71 |